Computed geometry and vibrations of O=[N+]([O-])c1ccc(C2C=COC=C2)cc1, C11H9NO3 (gas phase, Å, at the energy minimum)

24
O=[N+]([O-])c1ccc(C2C=COC=C2)cc1
C -2.039 1.688 -0.127
C 0.353 -1.087 -1.186
H 1.100 -0.119 1.237
H -2.913 2.207 -0.485
C -0.304 0.019 -0.380
H -0.223 -1.188 -2.111
H 3.842 -1.250 -1.330
C 1.781 -0.751 -1.519
H -0.613 -2.822 -0.153
C 1.445 -3.041 -0.088
C -0.366 1.395 1.609
C 0.337 -2.393 -0.440
H 1.449 -3.970 0.460
H 0.025 1.695 2.568
H 1.990 0.136 -2.099
C 2.813 -1.487 -1.111
C -1.433 0.676 -0.861
C -1.491 2.028 1.098
N -2.120 3.096 1.883
C 0.222 0.388 0.860
H -1.846 0.395 -1.822
O -3.109 3.640 1.412
O -1.618 3.379 2.961
O 2.718 -2.634 -0.375

Frequencies (harmonic, cm-1): 17, 46, 52, 67, 164, 169, 232, 304, 326, 403, 417, 437, 490, 528, 540, 593, 639, 647, 699, 707, 757, 767, 782, 850, 850, 871, 877, 912, 946, 952, 956, 983, 997, 1018, 1033, 1038, 1120, 1124, 1134, 1196, 1223, 1240, 1277, 1303, 1339, 1340, 1360, 1387, 1392, 1442, 1453, 1531, 1585, 1647, 1656, 1677, 1737, 3007, 3183, 3188, 3197, 3198, 3234, 3234, 3235, 3238
Zero-point energy: 114.3 kcal/mol
Entropy at 298.15 K (vibrations below 60 cm^-1 counted as 60): 461.2 J/(mol K)
Rotational constants (GHz): 1.889, 0.276, 0.263